Computed conformers of C=C([SiH3])CO/C=C/SC (isolated molecules, atoms numbered as in the SMILES, hydrogens last, ±0.1 kcal/mol)

conformer	shape	relative energy (kcal/mol)
1	C1-C2-C4-O5 146°; C2-C4-O5-C6 -73°; C4-O5-C6-C7 -2°; C6-C7-S8-C9 -117°	0.00
2	C1-C2-C4-O5 -137°; C2-C4-O5-C6 -178°; C4-O5-C6-C7 -2°; C6-C7-S8-C9 -116°	0.19
3	C1-C2-C4-O5 -141°; C2-C4-O5-C6 -177°; C4-O5-C6-C7 0°; C6-C7-S8-C9 116°	0.19
4	C1-C2-C4-O5 -8°; C2-C4-O5-C6 -79°; C4-O5-C6-C7 4°; C6-C7-S8-C9 -117°	0.59